# Computed acidities of CC(=O)NCC(=O)N(C)CC1CCC1 (gas phase, 298.15 K, ±2 kJ/mol)

ion formed: atom | deprotonation enthalpy (kJ/mol)
- CC(=O)[N-]CC(=O)N(C)CC1CCC1: N | 1480
- CC(=O)N[CH-]C(=O)N(C)CC1CCC1: C | 1516
- [CH2-]C(=O)NCC(=O)N(C)CC1CCC1: C | 1547